Bond lengths and angles (computed, isolated molecules, atoms numbered as in the SMILES, hydrogens last)

CN(C)c1cccc(NC(=O)c2cccc(/C=N/O)c2)c1

bond: length (Å)
C1-N2: 1.447
N2-C3: 1.449
N2-C4: 1.386
C4:C5: 1.404
C5:C6: 1.388
C6:C7: 1.385
C7:C8: 1.396
C8-N9: 1.408
N9-C10: 1.364
C10=O11: 1.219
C10-C12: 1.501
C12:C13: 1.398
C13:C14: 1.386
C14:C15: 1.392
C15:C16: 1.393
C16-C17: 1.463
C17=N18: 1.277
N18-O19: 1.397
C16:C20: 1.399
C8:C21: 1.390
C21:C4: 1.406
C20:C12: 1.389

angle: value (degrees)
C1-N2-C3: 116.0
C1-N2-C4: 117.8
C3-N2-C4: 117.9
N2-C4-C5: 121.2
N2-C4-C21: 120.0
C5-C4-C21: 118.7
C4-C5-C6: 120.0
C5-C6-C7: 121.4
C6-C7-C8: 118.7
C7-C8-N9: 116.7
C7-C8-C21: 120.9
N9-C8-C21: 122.4
C8-N9-C10: 129.0
N9-C10-O11: 124.5

CN(C)c1cccc(NC(=O)c2cccc(/C=N\O)c2)c1

bond: length (Å)
C1-N2: 1.450
N2-C3: 1.447
N2-C4: 1.386
C4:C5: 1.404
C5:C6: 1.388
C6:C7: 1.385
C7:C8: 1.396
C8-N9: 1.407
N9-C10: 1.364
C10=O11: 1.219
C10-C12: 1.501
C12:C13: 1.394
C13:C14: 1.387
C14:C15: 1.388
C15:C16: 1.400
C16-C17: 1.466
C17=N18: 1.282
N18-O19: 1.399
C16:C20: 1.401
C8:C21: 1.389
C21:C4: 1.406
C20:C12: 1.392

angle: value (degrees)
C1-N2-C3: 115.8
C1-N2-C4: 117.9
C3-N2-C4: 117.7
N2-C4-C5: 121.3
N2-C4-C21: 120.0
C5-C4-C21: 118.7
C4-C5-C6: 120.0
C5-C6-C7: 121.4
C6-C7-C8: 118.7
C7-C8-N9: 116.7
C7-C8-C21: 120.9
N9-C8-C21: 122.4
C8-N9-C10: 129.0
N9-C10-O11: 124.6

CC(=O)Oc1cccc(OCN)c1

bond: length (Å)
C1-C2: 1.498
C2=O3: 1.200
C2-O4: 1.361
O4-C5: 1.394
C5:C6: 1.380
C6:C7: 1.394
C7:C8: 1.384
C8:C9: 1.397
C9-O10: 1.358
O10-C11: 1.439
C11-N12: 1.423
C9:C13: 1.392
C13:C5: 1.389

angle: value (degrees)
C1-C2-O3: 125.9
C1-C2-O4: 109.9
O3-C2-O4: 124.2
C2-O4-C5: 118.2
O4-C5-C6: 117.3
O4-C5-C13: 120.1
C6-C5-C13: 122.5
C5-C6-C7: 118.1
C6-C7-C8: 120.9
C7-C8-C9: 119.9
C8-C9-O10: 116.2
C8-C9-C13: 119.9
O10-C9-C13: 123.9
C9-O10-C11: 117.3

OCC/C=N/Cc1ccncc1

bond: length (Å)
O1-C2: 1.412
C2-C3: 1.519
C3-C4: 1.497
C4=N5: 1.270
N5-C6: 1.454
C6-C7: 1.505
C7:C8: 1.393
C8:C9: 1.388
C9:N10: 1.337
N10:C11: 1.333
C11:C12: 1.391
C12:C7: 1.389

angle: value (degrees)
O1-C2-C3: 112.2
C2-C3-C4: 113.4
C3-C4-N5: 121.9
C4-N5-C6: 117.5
N5-C6-C7: 110.5
C6-C7-C8: 121.1
C6-C7-C12: 121.4
C8-C7-C12: 117.5
C7-C8-C9: 119.0
C8-C9-N10: 124.0
C9-N10-C11: 116.6
N10-C11-C12: 123.8
C11-C12-C7: 119.2

Cc1conc1N[C@H]1CCN[C@H]2C[C@@H](OC(F)(F)F)[C@H]2C1

bond: length (Å)
C1-C2: 1.489
C2:C3: 1.351
C3:O4: 1.341
O4:N5: 1.403
N5:C6: 1.313
C6-N7: 1.376
N7-C8: 1.461
C8-C9: 1.522
C9-C10: 1.522
C10-N11: 1.462
N11-C12: 1.447
C12-C13: 1.543
C13-C14: 1.524
C14-O15: 1.433
O15-C16: 1.337
C16-F17: 1.337
C16-F18: 1.322
C16-F19: 1.341
C14-C20: 1.546
C20-C21: 1.517
C6:C2: 1.432
C21-C8: 1.533
C20-C12: 1.555

angle: value (degrees)
C1-C2-C3: 130.5
C1-C2-C6: 127.1
C3-C2-C6: 102.4
C2-C3-O4: 111.6
C3-O4-N5: 108.4
O4-N5-C6: 105.2
N5-C6-N7: 122.2
N5-C6-C2: 112.4
N7-C6-C2: 125.4
C6-N7-C8: 118.5
N7-C8-C9: 107.4
N7-C8-C21: 111.6
C9-C8-C21: 114.3
C8-C9-C10: 115.4

Cc1conc1N[C@H]1CCN[C@@H]2C[C@H](OC(F)(F)F)[C@H]2C1

bond: length (Å)
C1-C2: 1.489
C2:C3: 1.351
C3:O4: 1.341
O4:N5: 1.404
N5:C6: 1.313
C6-N7: 1.374
N7-C8: 1.458
C8-C9: 1.540
C9-C10: 1.531
C10-N11: 1.469
N11-C12: 1.443
C12-C13: 1.539
C13-C14: 1.538
C14-O15: 1.431
O15-C16: 1.337
C16-F17: 1.340
C16-F18: 1.340
C16-F19: 1.321
C14-C20: 1.525
C20-C21: 1.507
C6:C2: 1.432
C21-C8: 1.526
C20-C12: 1.547

angle: value (degrees)
C1-C2-C3: 130.6
C1-C2-C6: 127.0
C3-C2-C6: 102.4
C2-C3-O4: 111.7
C3-O4-N5: 108.4
O4-N5-C6: 105.2
N5-C6-N7: 122.3
N5-C6-C2: 112.4
N7-C6-C2: 125.2
C6-N7-C8: 119.5
N7-C8-C9: 112.0
N7-C8-C21: 107.6
C9-C8-C21: 114.9
C8-C9-C10: 114.9